Computed vibrations (isolated molecules, harmonic)

**C=C[C@@H](CC(C)=O)OC(=O)CO, C8H12O4**

Frequencies (harmonic, cm-1): 35, 41, 62, 64, 85, 100, 123, 154, 177, 270, 298, 305, 358, 369, 400, 440, 472, 538, 588, 610, 697, 727, 822, 845, 918, 948, 964, 976, 984, 1013, 1045, 1076, 1128, 1133, 1164, 1210, 1246, 1257, 1267, 1299, 1322, 1324, 1372, 1392, 1414, 1450, 1470, 1474, 1478, 1486, 1504, 1697, 1781, 1794, 3035, 3040, 3044, 3077, 3085, 3113, 3121, 3148, 3159, 3166, 3245, 3752
Zero-point energy: 121.7 kcal/mol
Entropy at 298.15 K (vibrations below 60 cm^-1 counted as 60): 495.6 J/(mol K)
Rotational constants (GHz): 1.118, 0.624, 0.452

**C=C[C@@H](CC(C)=O)OC(=O)Cc1ccc(Cl)cc1, C14H15ClO3**

Frequencies (harmonic, cm-1): 21, 30, 39, 60, 62, 73, 81, 126, 147, 156, 173, 198, 233, 268, 314, 332, 346, 371, 380, 401, 415, 428, 476, 509, 518, 608, 642, 649, 670, 712, 744, 777, 798, 828, 833, 842, 875, 909, 935, 954, 962, 975, 983, 988, 997, 1032, 1036, 1054, 1080, 1118, 1120, 1152, 1178, 1198, 1202, 1221, 1260, 1288, 1305, 1313, 1324, 1330, 1340, 1368, 1388, 1408, 1439, 1459, 1468, 1472, 1482, 1483, 1530, 1621, 1644, 1695, 1775, 1787, 3032, 3042, 3083, 3086, 3095, 3105, 3144, 3149, 3160, 3184, 3194, 3207, 3212, 3215, 3240
Zero-point energy: 163.8 kcal/mol
Entropy at 298.15 K (vibrations below 60 cm^-1 counted as 60): 579.1 J/(mol K)
Rotational constants (GHz): 0.685, 0.238, 0.202

**C=C[C@@H](CC)OC(=O)CB(O)O, C7H13BO4**

Frequencies (harmonic, cm-1): 25, 44, 61, 82, 87, 116, 149, 196, 214, 257, 317, 334, 346, 380, 426, 455, 484, 529, 594, 628, 697, 750, 771, 776, 821, 886, 897, 937, 959, 980, 991, 1014, 1035, 1060, 1109, 1123, 1149, 1162, 1190, 1209, 1291, 1317, 1321, 1336, 1374, 1392, 1400, 1419, 1448, 1464, 1469, 1487, 1507, 1517, 1697, 1746, 3036, 3042, 3044, 3081, 3095, 3119, 3131, 3136, 3147, 3158, 3243, 3691, 3857
Zero-point energy: 129.0 kcal/mol
Entropy at 298.15 K (vibrations below 60 cm^-1 counted as 60): 488.1 J/(mol K)
Rotational constants (GHz): 1.534, 0.470, 0.402